**Conformers of O=C[C@H]1CC=CC(=O)C1, calculated (isolated molecules, atoms numbered as in the SMILES, hydrogens last, machine-learned potential, ±0.1 kcal/mol)**

conformer: shape, ΔE (kcal/mol)
- 1: O1-C2-C3-C4 0°, 0.00
- 2: O1-C2-C3-C4 9°, 0.57
- 3: O1-C2-C3-C4 110°, 1.12
- 4: O1-C2-C3-C4 108°, 2.41